**Proton affinities (calculated, isolated molecules, 298.15 K, ±0.5 kcal/mol)**

CC(C)N(O)C(=O)O:

{"ion_formed": "CC(C)N(O)C(O)=[OH+]", "atom": "O", "proton_affinity_kcal_per_mol": 205.9}
{"ion_formed": "CC(C)N(O)C(=O)[OH2+]", "atom": "O", "proton_affinity_kcal_per_mol": 176.2}

c1nncc2nsnc12:

{"ion_formed": "c1n[nH+]cc2nsnc12", "atom": "N", "proton_affinity_kcal_per_mol": 215.5}
{"ion_formed": "c1nncc2[nH+]snc12", "atom": "N", "proton_affinity_kcal_per_mol": 187.5}